# Bond lengths and angles, calculated (isolated molecules, atoms numbered as in the SMILES, hydrogens last)

## CSCCc1cncnn1

bond: length (Å)
- C1-S2: 1.804
- S2-C3: 1.811
- C3-C4: 1.530
- C4-C5: 1.496
- C5:C6: 1.400
- C6:N7: 1.321
- N7:C8: 1.339
- C8:N9: 1.327
- N9:N10: 1.333
- N10:C5: 1.330

angle: value (degrees)
- C1-S2-C3: 101.0
- S2-C3-C4: 114.2
- C3-C4-C5: 111.7
- C4-C5-C6: 122.7
- C4-C5-N10: 116.7
- C6-C5-N10: 120.5
- C5-C6-N7: 121.2
- C6-N7-C8: 114.4
- N7-C8-N9: 127.0
- C8-N9-N10: 118.0
- N9-N10-C5: 118.9

## CSCN(C)[C@@](C)(CC#N)[C@@H]1CCOC1

bond: length (Å)
- C1-S2: 1.805
- S2-C3: 1.847
- C3-N4: 1.434
- N4-C5: 1.452
- N4-C6: 1.480
- C6-C7: 1.524
- C6-C8: 1.555
- C8-C9: 1.460
- C9#N10: 1.157
- C6-C11: 1.545
- C11-C12: 1.533
- C12-C13: 1.517
- C13-O14: 1.422
- O14-C15: 1.427
- C15-C11: 1.535

angle: value (degrees)
- C1-S2-C3: 101.0
- S2-C3-N4: 119.5
- C3-N4-C5: 111.9
- C3-N4-C6: 119.1
- C5-N4-C6: 115.4
- N4-C6-C7: 110.2
- N4-C6-C8: 110.2
- N4-C6-C11: 106.5
- C7-C6-C8: 108.6
- C7-C6-C11: 111.6
- C8-C6-C11: 109.8
- C6-C8-C9: 113.7
- C8-C9-N10: 179.3
- C6-C11-C12: 119.1